## Acidities (calculated, isolated molecules, 298.15 K, ±0.4 kcal/mol)

### FC(F)C(Br)CS

ion formed,atom,deprotonation enthalpy (kcal/mol)
FC(F)C(Br)C[S-],S,336.6

### CSC(C)(C)CC#N

ion formed,atom,deprotonation enthalpy (kcal/mol)
CSC(C)(C)[CH-]C#N,C,363.0

### Nc1nc([N+](=O)[O-])cs1

ion formed,atom,deprotonation enthalpy (kcal/mol)
[NH-]c1nc([N+](=O)[O-])cs1,N,337.9

### C=CNC(=O)NC

ion formed,atom,deprotonation enthalpy (kcal/mol)
C=C[N-]C(=O)NC,N,351.8
C=CNC(=O)[N-]C,N,353.6